Electron affinities of radicals (computed, gas phase, 298.15 K, machine-learned potential, ±2 kJ/mol)

radical	anion	electron affinity (kJ/mol)
CC(C)c1nccc([S])n1	CC(C)c1nccc([S-])n1	298
[NH]C(=O)CC(=O)Nc1cccc(Cl)c1	[NH-]C(=O)CC(=O)Nc1cccc(Cl)c1	374
NC(=O)[CH]C(=O)Nc1cccc(Cl)c1	NC(=O)[CH-]C(=O)Nc1cccc(Cl)c1	278
NC(=O)CC(=O)[N]c1cccc(Cl)c1	NC(=O)CC(=O)[N-]c1cccc(Cl)c1	330
N#CC1=CC(C2CC2)=N[N]1	N#Cc1cc(C2CC2)n[n-]1	339
[C]#CCC1OC1CC	[C-]#CCC1OC1CC	300
[O]Cc1nc(S)co1	[O-]Cc1nc(S)co1	234
OCc1nc([S])co1	OCc1nc([S-])co1	241